One bond to hydrogen stretched or pressed, calculated positions (Å) and forces (meV/Å, ±9). Atoms in the order of the SMILES, hydrogens last

molecule	bond	relaxed length (Å)	length (Å)	force on H, away from its neighbour (meV/Å)	energy above the relaxed shape (meV)
CN(C)[C@H](O)[C@H](O)C[SiH3]	C8–H21	1.092	1.004	3688	148

# CN(C)[C@H](O)[C@H](O)C[SiH3]

atom	x (Å)	y (Å)	z (Å)	Fx (meV/Å)	Fy (meV/Å)	Fz (meV/Å)
C1	-2.683	0.046	0.560	2	-23	5
N2	-1.453	0.728	0.196	-1	4	-23
C3	-1.114	1.742	1.188	-32	6	25
C4	-0.378	-0.198	-0.078	-4	26	24
O5	0.180	-0.808	1.083	19	15	-3
C6	0.780	0.501	-0.781	-68	-61	53
O7	0.270	1.324	-1.814	18	2	-3
C8	1.761	-0.482	-1.393	-2478	-1856	1587
Si9	2.653	-1.675	-0.250	-49	-42	47
H10	-3.494	0.770	0.619	-4	5	-4
H11	-2.614	-0.458	1.534	-1	-1	-1
H12	-2.936	-0.691	-0.201	6	14	9
H13	-1.951	2.435	1.271	17	-10	-2
H14	-0.240	2.305	0.871	11	3	-4
H15	-0.915	1.311	2.174	1	0	-10
H16	-0.785	-0.962	-0.745	1	-4	-10
H17	-0.342	-1.577	1.319	-14	-18	3
H18	1.306	1.108	-0.034	4	-4	-14
H19	-0.618	1.577	-1.529	-5	-2	-1
H20	1.245	-1.052	-2.172	-36	-26	63
H21	2.466	0.054	-1.867	2599	1966	-1726
H22	1.834	-2.851	0.102	7	3	3
H23	3.134	-1.014	0.979	3	0	-16
H24	3.832	-2.178	-0.992	4	4	-1